## Reaction thermochemistry, calculated (gas phase, 298.15 K, ±3 kJ/mol)

reaction	type	heat of reaction (kJ/mol)
CC(=O)OC1CCC1=O + C -> CC + O=COC1CCC1=O	exchange of groups with methane	44
CC(=O)OC1CCC1=O + C#N -> CC(=O)OC1CCC1(O)C#N	addition of hydrogen cyanide to the carbonyl group	-71
CC(=O)OC1CCC1=O + ClCl -> CC(=O)OC1(Cl)CCC1=O + Cl	chlorination of a saturated carbon	-120
CC(=O)OC1CCC1=O + CO -> COC1(O)CCC1OC(C)=O	addition of methanol to the carbonyl group	-60
O=C(O)c1ccccc1NCC1CCCSC1 + O[N+](=O)[O-] -> O=C(O)c1ccc([N+](=O)[O-])cc1NCC1CCCSC1 + O	nitration of the aromatic ring with nitric acid	-127
O=C(O)c1ccccc1NCC1CCCSC1 + CO -> COC(=O)c1ccccc1NCC1CCCSC1 + O	esterification with methanol	-16
O=C(O)c1ccccc1NCC1CCCSC1 + ClCl -> O=C(O)c1cccc(Cl)c1NCC1CCCSC1 + Cl	chlorination of the aromatic ring	-100
O=C(O)c1ccccc1NCC1CCCSC1 + ClCl -> O=C(O)c1c(Cl)cccc1NCC1CCCSC1 + Cl	chlorination of the aromatic ring	-83
CC(C)C(C=O)CCl + CO -> COC(O)C(CCl)C(C)C	addition of methanol to the carbonyl group	-50
CC(C)C(C=O)CCl + OO -> CC(C)C(CCl)C(=O)O + O	oxidation of the C(=O)-H group with hydrogen peroxide	-372
CC(C)C(C=O)CCl + CN -> CN=CC(CCl)C(C)C + O	imine formation with methylamine	-26
CC(C)C(C=O)CCl + C#N -> CC(C)C(CCl)C(O)C#N	addition of hydrogen cyanide to the carbonyl group	-53